## Bond dissociation enthalpies (computed, gas phase, 298.15 K, machine-learned potential, ±0.5 kcal/mol)

### N#CC=CCl

bond	radicals formed	bond dissociation enthalpy (kcal/mol)
C-C	[C]#N + [CH]=CCl	131.1
C-Cl	[CH]=CC#N + [Cl] (chlorine atom)	95.8
C-H	N#C[C]=CCl + [H] (hydrogen atom)	108.0
C-H	N#CC=[C]Cl + [H] (hydrogen atom)	110.0

### CSc1nsc(C#N)n1

bond	radicals formed	bond dissociation enthalpy (kcal/mol)
C-S	[CH3] (methyl radical) + N#Cc1nc([S])ns1	76.8
C-S	C[S] + N#Cc1n[c]ns1	91.1
C-C	CSc1n[c]sn1 + [C]#N	127.0
C-H	[CH2]Sc1nsc(C#N)n1 + [H] (hydrogen atom)	95.9

### C#CCCC(O)C(O)O

bond	radicals formed	bond dissociation enthalpy (kcal/mol)
C-C	[C]#C + [CH2]CC(O)C(O)O	125.3
C-C	C#C[CH2] + [CH2]C(O)C(O)O	79.9
C-C	C#CC[CH2] + O[CH]C(O)O	88.7
C-O	C#CCC[CH]C(O)O + [OH] (hydroxyl radical)	99.3
C-C	C#CCC[CH]O + O[CH]O	89.5
C-O	C#CCCC(O)[CH]O + [OH] (hydroxyl radical)	100.3
C-H	[C]#CCCC(O)C(O)O + [H] (hydrogen atom)	133.2
C-H	C#C[CH]CC(O)C(O)O + [H] (hydrogen atom)	89.2
C-H	C#CC[CH]C(O)C(O)O + [H] (hydrogen atom)	101.2
C-H	C#CCC[C](O)C(O)O + [H] (hydrogen atom)	96.0
O-H	C#CCCC([O])C(O)O + [H] (hydrogen atom)	107.2
C-H	C#CCCC(O)[C](O)O + [H] (hydrogen atom)	95.6
O-H	C#CCCC(O)C([O])O + [H] (hydrogen atom)	106.5

### CO[SiH2]N

bond	radicals formed	bond dissociation enthalpy (kcal/mol)
C-O	[CH3] (methyl radical) + N[SiH2][O]	93.3
O-Si	C[O] (methoxy radical) + N[SiH2]	117.6
N-Si	CO[SiH2] + [NH2] (amino radical)	111.0
C-H	[CH2]O[SiH2]N + [H] (hydrogen atom)	96.5
Si-H	CO[SiH]N + [H] (hydrogen atom)	95.3
N-H	CO[SiH2][NH] + [H] (hydrogen atom)	112.1

### CN(C)N1C=CC=CC1

bond	radicals formed	bond dissociation enthalpy (kcal/mol)
C-N	[CH3] (methyl radical) + C[N]N1C=CC=CC1	62.0
N-N	C[N]C + C1=CC[N]C=C1	37.8
C-H	[CH2]N(C)N1C=CC=CC1 + [H] (hydrogen atom)	93.2
C-H	CN(C)N1[C]=CC=CC1 + [H] (hydrogen atom)	106.8
C-H	CN(C)N1C=[C]C=CC1 + [H] (hydrogen atom)	115.4
C-H	CN(C)N1C=C[C]=CC1 + [H] (hydrogen atom)	111.1
C-H	CN(C)N1C=CC=[C]C1 + [H] (hydrogen atom)	111.8
C-H	CN(C)N1[CH]C=CC=C1 + [H] (hydrogen atom)	68.4

### ClC1=CCCC1

bond	radicals formed	bond dissociation enthalpy (kcal/mol)
C-Cl	[Cl] (chlorine atom) + [C]1=CCCC1	99.5
C-H	ClC1=[C]CCC1 + [H] (hydrogen atom)	115.8
C-H	ClC1=C[CH]CC1 + [H] (hydrogen atom)	83.9
C-H	ClC1=CC[CH]C1 + [H] (hydrogen atom)	96.9
C-H	ClC1=CCC[CH]1 + [H] (hydrogen atom)	85.5

### CC(C)(C)CNCCN

bond	radicals formed	bond dissociation enthalpy (kcal/mol)
C-C	[CH3] (methyl radical) + C[C](C)CNCCN	87.8
C-C	C[C](C)C (tert-butyl radical) + [CH2]NCCN	78.4
C-N	[CH2]C(C)(C)C + [NH]CCN	82.6
C-N	CC(C)(C)C[NH] + [CH2]CN	82.7
C-C	[CH2]NCC(C)(C)C + [CH2]N	75.4
C-N	[CH2]CNCC(C)(C)C + [NH2] (amino radical)	86.3
C-H	[CH2]C(C)(C)CNCCN + [H] (hydrogen atom)	101.7
C-H	CC(C)(C)[CH]NCCN + [H] (hydrogen atom)	92.3
N-H	CC(C)(C)C[N]CCN + [H] (hydrogen atom)	92.4
C-H	CC(C)(C)CN[CH]CN + [H] (hydrogen atom)	90.1
C-H	CC(C)(C)CNC[CH]N + [H] (hydrogen atom)	90.8
N-H	CC(C)(C)CNCC[NH] + [H] (hydrogen atom)	99.0

### CC(=O)OC=CCl

bond	radicals formed	bond dissociation enthalpy (kcal/mol)
C-C	[CH3] (methyl radical) + O=[C]OC=CCl	96.9
C-O	C[C]=O (acetyl radical) + [O]C=CCl	71.8
C-O	CC([O])=O + [CH]=CCl	99.6
C-Cl	[CH]=COC(C)=O + [Cl] (chlorine atom)	95.9
C-H	[CH2]C(=O)OC=CCl + [H] (hydrogen atom)	98.3
C-H	CC(=O)O[C]=CCl + [H] (hydrogen atom)	114.6
C-H	CC(=O)OC=[C]Cl + [H] (hydrogen atom)	111.8